Electron affinities of radicals, computed (gas phase, 298.15 K, from a machine-learned potential, ±0.02 eV)

radical: anion; electron affinity (eV)
CCC1COC([S])C1: CCC1COC([S-])C1; 2.255